**Bond strengths (calculated, gas phase, 298.15 K, some bonds left out, from a machine-learned potential, ±0.02 eV)**

CCc1cc[nH]c1:

bond: radicals formed; bond dissociation enthalpy (eV)
- C-C: methyl radical ([CH3]) + [CH2]c1cc[nH]c1; 3.378
- C-H: C[CH]c1cc[nH]c1 + hydrogen atom ([H]); 3.815
- N-H: CCC1=C[N]C=C1 + hydrogen atom ([H]); 4.053
- C-H: [CH2]Cc1cc[nH]c1 + hydrogen atom ([H]); 4.397
- C-C: ethyl radical ([CH2]C) + [c]1cc[nH]c1; 4.680
- C-H: CCc1[c]c[nH]c1 + hydrogen atom ([H]); 5.161
- C-H: CCc1c[c][nH]c1 + hydrogen atom ([H]); 5.176
- C-H: CCc1[c][nH]cc1 + hydrogen atom ([H]); 5.192

C=CCCCC(Cl)C(N)=O:

- C-C: allyl radical ([CH2]C=C) + [CH2]CC(Cl)C(N)=O; 3.268
- C-Cl: C=CCCC[CH]C(N)=O + chlorine atom ([Cl]); 3.424
- C-C: [CH2]CCC=C + NC(=O)[CH]Cl; 3.648
- C-C: C=CCCC[CH]Cl + N[C]=O; 3.657
- C-H: C=C[CH]CCC(Cl)C(N)=O + hydrogen atom ([H]); 3.672
- C-H: C=CCCC[C](Cl)C(N)=O + hydrogen atom ([H]); 3.921
- C-C: [CH2]CC=C + [CH2]C(Cl)C(N)=O; 3.947
- C-H: C=CCC[CH]C(Cl)C(N)=O + hydrogen atom ([H]); 4.295
- C-H: C=CC[CH]CC(Cl)C(N)=O + hydrogen atom ([H]); 4.310
- C-C: vinyl radical ([CH]=C) + [CH2]CCC(Cl)C(N)=O; 4.346
- C-N: C=CCCCC(Cl)[C]=O + amino radical ([NH2]); 4.438
- C-H: C=[C]CCCC(Cl)C(N)=O + hydrogen atom ([H]); 4.681
- C-H: [CH]=CCCCC(Cl)C(N)=O + hydrogen atom ([H]); 4.838
- N-H: C=CCCCC(Cl)C([NH])=O + hydrogen atom ([H]); 4.972

CC(=O)c1cc(C(C)(C)C)n[nH]1:

- C-C: C[C](C)c1cc(C(C)=O)[nH]n1 + methyl radical ([CH3]); 3.369
- C-C: methyl radical ([CH3]) + CC(C)(C)c1cc([C]=O)[nH]n1; 3.812
- C-H: [CH2]C(=O)c1cc(C(C)(C)C)n[nH]1 + hydrogen atom ([H]); 4.173
- C-H: [CH2]C(C)(C)c1cc(C(C)=O)[nH]n1 + hydrogen atom ([H]); 4.449
- C-C: CC(=O)c1c[c]n[nH]1 + tert-butyl radical (C[C](C)C); 4.620
- N-H: CC(=O)C1=CC(C(C)(C)C)=N[N]1 + hydrogen atom ([H]); 4.631
- C-C: acetyl radical (C[C]=O) + CC(C)(C)c1c[c][nH]n1; 4.641
- C-H: CC(=O)c1[c]c(C(C)(C)C)n[nH]1 + hydrogen atom ([H]); 5.199

COC(CC1CC1)(OC)S(C)=O:

- C-S: CO[C](CC1CC1)OC + C[S]=O; 2.134
- C-S: COC(CC1CC1)(OC)[S]=O + methyl radical ([CH3]); 2.302
- C-C: CO[C](OC)S(C)=O + [CH2]C1CC1; 3.621
- C-O: methoxy radical (C[O]) + CO[C](CC1CC1)S(C)=O; 3.745
- C-H: COC([CH]C1CC1)(OC)S(C)=O + hydrogen atom ([H]); 4.175
- C-C: [CH2]C(OC)(OC)S(C)=O + [CH]1CC1; 4.254
- C-H: [CH2]OC(CC1CC1)(OC)S(C)=O + hydrogen atom ([H]); 4.273
- C-H: [CH2]S(=O)C(CC1CC1)(OC)OC + hydrogen atom ([H]); 4.394
- C-H: COC(C[C]1CC1)(OC)S(C)=O + hydrogen atom ([H]); 4.634
- C-H: COC(CC1[CH]C1)(OC)S(C)=O + hydrogen atom ([H]); 4.715

CN(C)C1CCCCC1O:

- C-N: methyl radical ([CH3]) + C[N]C1CCCCC1O; 3.369
- C-N: C[N]C + OC1[CH]CCCC1; 3.525
- C-H: CN(C)C1CCCC[C]1O + hydrogen atom ([H]); 4.003
- C-H: [CH2]N(C)C1CCCCC1O + hydrogen atom ([H]); 4.088
- C-H: CN(C)[C]1CCCCC1O + hydrogen atom ([H]); 4.102
- C-O: CN(C)C1[CH]CCCC1 + hydroxyl radical ([OH]); 4.288
- C-H: CN(C)C1CC[CH]CC1O + hydrogen atom ([H]); 4.294
- C-H: CN(C)C1C[CH]CCC1O + hydrogen atom ([H]); 4.297
- C-H: CN(C)C1[CH]CCCC1O + hydrogen atom ([H]); 4.301
- C-H: CN(C)C1CCC[CH]C1O + hydrogen atom ([H]); 4.343
- O-H: CN(C)C1CCCCC1[O] + hydrogen atom ([H]); 4.537

O=COC1CCCCN1:

- C-O: [O]C=O + [CH]1CCCCN1; 3.999
- C-H: O=COC1CCC[CH]N1 + hydrogen atom ([H]); 4.025
- C-H: O=[C]OC1CCCCN1 + hydrogen atom ([H]); 4.208
- N-H: O=COC1CCCC[N]1 + hydrogen atom ([H]); 4.289
- C-H: O=CO[C]1CCCCN1 + hydrogen atom ([H]); 4.316
- C-H: O=COC1C[CH]CCN1 + hydrogen atom ([H]); 4.318
- C-H: O=COC1[CH]CCCN1 + hydrogen atom ([H]); 4.376
- C-O: formyl radical ([CH]=O) + [O]C1CCCCN1; 4.409
- C-H: O=COC1CC[CH]CN1 + hydrogen atom ([H]); 4.418

CS(=O)C[N+](=O)[O-]:

- C-S: C[S]=O + [CH2][N+](=O)[O-]; 2.083
- C-N: [CH2]S(C)=O + O=[N+][O-]; 2.373
- C-S: methyl radical ([CH3]) + O=[S]C[N+](=O)[O-]; 2.406
- C-H: CS(=O)[CH][N+](=O)[O-] + hydrogen atom ([H]); 4.213
- C-H: [CH2]S(=O)C[N+](=O)[O-] + hydrogen atom ([H]); 4.433